Conformers (computed, gas phase, atoms numbered as in the SMILES, hydrogens last, from a machine-learned potential, ±0.4 kJ/mol)

CCNNc1onc(CO)c1C(F)F

| conformer | shape | energy above the lowest (kJ/mol) |
| --- | --- | --- |
| 1 | C1-C2-N3-N4 -68°; C2-N3-N4-C5 -53°; N3-N4-C5-O6 -33°; N7-C8-C9-O10 137°; C8-C9-O10-H24 -64° | 0.0 |
| 2 | C1-C2-N3-N4 73°; C2-N3-N4-C5 -144°; N3-N4-C5-O6 -159°; N7-C8-C9-O10 110°; C8-C9-O10-H24 63° | 0.2 |
| 3 | C1-C2-N3-N4 175°; C2-N3-N4-C5 149°; N3-N4-C5-O6 159°; N7-C8-C9-O10 -111°; C8-C9-O10-H24 -63° | 1.1 |
| 4 | C1-C2-N3-N4 175°; C2-N3-N4-C5 147°; N3-N4-C5-O6 161°; N7-C8-C9-O10 107°; C8-C9-O10-H24 64° | 1.5 |
| 5 | C1-C2-N3-N4 -175°; C2-N3-N4-C5 -140°; N3-N4-C5-O6 26°; N7-C8-C9-O10 -122°; C8-C9-O10-H24 66° | 7.7 |

CCNS(=O)(=O)C(F)(F)c1nnc[nH]1

| conformer | shape | energy above the lowest (kJ/mol) |
| --- | --- | --- |
| 1 | C1-C2-N3-S4 152°; C2-N3-S4-O5 -38°; N3-S4-C7-F8 -178°; S4-C7-C10-N11 -60° | 0.0 |
| 2 | C1-C2-N3-S4 -117°; C2-N3-S4-O5 -32°; N3-S4-C7-F8 -59°; S4-C7-C10-N11 -69° | 2.4 |
| 3 | C1-C2-N3-S4 -148°; C2-N3-S4-O5 39°; N3-S4-C7-F8 -52°; S4-C7-C10-N11 -138°; hydrogen bond N14-H···O6 2.20 Å | 4.5 |

CCNS(=O)(=O)[C@]1(Cl)CC[C@H]2c3snnc3CC[C@]21[N+](=O)[O-]

| conformer | shape | energy above the lowest (kJ/mol) |
| --- | --- | --- |
| 1 | C1-C2-N3-S4 140°; C2-N3-S4-O5 -168°; N3-S4-C7-Cl8 -65°; C18-C19-N20-O21 -133° | 0.0 |
| 2 | C1-C2-N3-S4 131°; C2-N3-S4-O5 -29°; N3-S4-C7-Cl8 -36°; C18-C19-N20-O21 -96°; hydrogen bond N3-H···O22 2.15 Å | 0.1 |
| 3 | C1-C2-N3-S4 166°; C2-N3-S4-O5 117°; N3-S4-C7-Cl8 -62°; C18-C19-N20-O21 47° | 5.8 |
| 4 | C1-C2-N3-S4 -81°; C2-N3-S4-O5 119°; N3-S4-C7-Cl8 -62°; C18-C19-N20-O21 -131° | 6.4 |
| 5 | C1-C2-N3-S4 149°; C2-N3-S4-O5 -170°; N3-S4-C7-Cl8 45°; C18-C19-N20-O21 -124° | 14.8 |

CCNS(=O)(=O)[C@H]1CCC[C@H]2CC[C@H](S(N)(=O)=O)C[C@]2(N)C1

| conformer | shape | energy above the lowest (kJ/mol) |
| --- | --- | --- |
| 1 | C1-C2-N3-S4 -81°; C2-N3-S4-O5 5°; N3-S4-C7-C8 64°; C13-C14-S15-N16 -63°; C14-S15-N16-H42 117°; C10 on C11 equatorial; S15 on C14 equatorial; N21 on C20 axial; C22 on C20 equatorial | 0.0 |
| 2 | C1-C2-N3-S4 178°; C2-N3-S4-O5 137°; N3-S4-C7-C8 62°; C13-C14-S15-N16 175°; C14-S15-N16-H42 -114°; C10 on C11 equatorial; S15 on C14 equatorial; N21 on C20 axial; C22 on C20 equatorial | 0.0 |
| 3 | C1-C2-N3-S4 80°; C2-N3-S4-O5 -131°; N3-S4-C7-C8 168°; C13-C14-S15-N16 174°; C14-S15-N16-H42 -113°; C10 on C11 equatorial; S15 on C14 equatorial; N21 on C20 axial; C22 on C20 equatorial; hydrogen bond N21-H···O6 2.28 Å | 0.5 |
| 4 | C1-C2-N3-S4 -80°; C2-N3-S4-O5 131°; N3-S4-C7-C8 55°; C13-C14-S15-N16 -65°; C14-S15-N16-H42 -116°; C10 on C11 equatorial; S15 on C14 equatorial; N21 on C20 axial; C22 on C20 equatorial | 5.1 |
| 5 | C1-C2-N3-S4 172°; C2-N3-S4-O5 140°; N3-S4-C7-C8 -65°; C13-C14-S15-N16 62°; C14-S15-N16-H42 -119°; C10 on C11 equatorial; S15 on C14 equatorial; N21 on C20 axial; C22 on C20 equatorial | 7.5 |

CCNS(=O)(=O)[C@H]1CCC[C@H]2CC[C@H](S(N)(=O)=O)C[C@@]2(N)C1

| conformer | shape | energy above the lowest (kJ/mol) |
| --- | --- | --- |
| 1 | C1-C2-N3-S4 -84°; C2-N3-S4-O5 151°; N3-S4-C7-C8 174°; C13-C14-S15-N16 174°; C14-S15-N16-H42 121°; C10 on C11 equatorial; S15 on C14 equatorial; N21 on C20 equatorial; C22 on C20 axial | 0.0 |
| 2 | C1-C2-N3-S4 -173°; C2-N3-S4-O5 -8°; N3-S4-C7-C8 -63°; C13-C14-S15-N16 -63°; C14-S15-N16-H42 117°; C10 on C11 equatorial; S15 on C14 equatorial; N21 on C20 equatorial; C22 on C20 axial | 1.6 |
| 3 | C1-C2-N3-S4 -173°; C2-N3-S4-O5 0°; N3-S4-C7-C8 178°; C13-C14-S15-N16 -63°; C14-S15-N16-H42 115°; C10 on C11 equatorial; S15 on C14 equatorial; N21 on C20 equatorial; C22 on C20 axial | 3.0 |
| 4 | C1-C2-N3-S4 -83°; C2-N3-S4-O5 146°; N3-S4-C7-C8 174°; C13-C14-S15-N16 63°; C14-S15-N16-H42 116°; C10 on C11 equatorial; S15 on C14 equatorial; N21 on C20 equatorial; C22 on C20 axial | 8.1 |
| 5 | C1-C2-N3-S4 -169°; C2-N3-S4-O5 -7°; N3-S4-C7-C8 -63°; C13-C14-S15-N16 62°; C14-S15-N16-H42 -117°; C10 on C11 equatorial; S15 on C14 equatorial; N21 on C20 equatorial; C22 on C20 axial | 12.9 |

CCNc1cc(C(C)C)nc(F)c1P(C)C

| conformer | shape | energy above the lowest (kJ/mol) |
| --- | --- | --- |
| 1 | C1-C2-N3-C4 -179°; C2-N3-C4-C5 -4°; C5-C6-C7-C8 -118°; C11-C13-P14-C15 -53° | 0.0 |
| 2 | C1-C2-N3-C4 -73°; C2-N3-C4-C5 -10°; C5-C6-C7-C8 -122°; C11-C13-P14-C15 -54° | 1.4 |
| 3 | C1-C2-N3-C4 -176°; C2-N3-C4-C5 -7°; C5-C6-C7-C8 12°; C11-C13-P14-C15 -53° | 2.8 |
| 4 | C1-C2-N3-C4 -74°; C2-N3-C4-C5 -9°; C5-C6-C7-C8 -12°; C11-C13-P14-C15 51° | 4.0 |